Geometry, calculated (isolated molecules, Å, at the energy minimum):

**CCC/C=N/CC(=O)O, C6H11NO2**

20
C6H11NO2
H -2.5106 -1.0564 -0.5554
H -3.0777 0.4251 1.3771
C 2.2507 -0.7574 0.0885
O 2.5204 1.1894 1.4807
H -1.9524 1.6440 0.7817
H -1.3484 0.0974 1.3588
H -0.7711 1.2936 -1.4739
C -2.1606 0.5744 0.8105
O 3.5562 -0.6849 2.0920
H 0.0392 -1.6044 -0.8110
H 3.0631 -0.8300 -0.6368
C 0.1394 -0.5139 -0.8759
C 2.8419 -0.1010 1.3278
N 1.1930 0.0647 -0.4683
H -3.1274 0.4824 -1.1101
C -2.2877 0.0122 -0.5982
H 1.9179 1.4118 0.7498
C -1.0238 0.2343 -1.4334
H -1.1982 -0.1118 -2.4550
H 1.9362 -1.7695 0.3512

Rotational constants (GHz): 3.280, 0.714, 0.653

**CCC/C=N\CC(=O)O, C6H11NO2**

20
C6H11NO2
O -0.9737 3.8924 0.3273
H -1.9710 -2.7215 0.0568
C -0.2773 3.0285 0.7828
C 0.8459 -0.9173 -0.9264
H -1.3087 -1.2756 0.8103
C 0.0000 1.7308 0.0353
C -1.3868 -1.8225 -0.1299
C -0.0116 -2.1646 -0.6853
H 1.7709 -1.2042 -1.4312
H 0.5127 -2.8325 0.0019
H -0.9650 1.2663 -0.1730
H -1.9437 -1.2026 -0.8331
H 0.8079 2.2883 2.0911
H 0.3165 -0.2225 -1.5771
H -0.1143 -2.7044 -1.6266
H 1.8539 -0.8609 1.0270
H 0.4492 2.0019 -0.9211
O 0.3156 3.1227 1.9748
C 1.2158 -0.2684 0.3723
N 0.8637 0.8661 0.8241

Rotational constants (GHz): 3.397, 0.721, 0.671

**COC(=N)CCCO, C5H11NO2**

19
C5H11NO2
H 0.6936 -1.6747 -2.3558
C -0.3906 -1.5278 -0.5119
C -0.3104 0.6340 0.7555
H -1.5478 -1.0197 1.2317
H -2.0162 -0.1433 -0.2312
H 2.0212 0.8453 2.9685
H -1.0571 -2.3443 -0.7908
C 1.4397 1.2903 2.1685
H 0.9123 -0.1351 -1.5047
C 0.1844 -0.9082 -1.7665
O -0.8921 -0.3403 -2.5064
H 0.8908 2.1588 2.5243
C -1.1714 -0.5222 0.3386
H -0.5332 0.0788 -3.2892
H -0.9835 1.8789 -0.4624
H 2.0835 1.5998 1.3481
O 0.5382 0.2724 1.7379
H 0.4263 -1.9510 0.0737
N -0.2874 1.8083 0.2721

Rotational constants (GHz): 3.777, 1.176, 1.089